**Geometry and vibrations of Cc1ccc(/C=C/OCP(C)C)cc1, C12H17OP, computed (isolated molecules, Å, at the energy minimum)**

31
Cc1ccc(/C=C/OCP(C)C)cc1 C12H17OP
H -3.678 0.121 -3.574
H -2.827 -0.210 0.414
C 1.743 -1.949 0.865
H 5.674 -0.710 2.679
H -3.053 1.680 -2.997
C 3.048 -2.197 1.276
C 3.489 0.149 1.273
O -1.738 0.961 -0.898
C 5.364 -1.411 1.906
H -4.589 2.071 0.573
H 6.050 -1.299 1.066
H -5.342 2.711 -0.885
C -2.742 -0.016 -0.660
C -3.912 1.011 -2.992
H 3.371 -3.217 1.441
C 1.289 -0.648 0.642
C -0.092 -0.436 0.191
C 2.187 0.401 0.869
H 1.066 -2.779 0.710
H 1.861 1.426 0.753
H -3.574 2.770 -0.706
H -4.759 1.508 -3.463
H -0.786 -1.245 0.371
C -4.469 2.183 -0.504
P -4.387 0.526 -1.287
C -0.493 0.671 -0.448
C 3.946 -1.154 1.481
H -2.473 -0.956 -1.151
H 5.479 -2.421 2.297
H 4.160 0.981 1.447
H 0.187 1.477 -0.686

Harmonic vibrations (cm^-1): 17, 24, 26, 57, 82, 109, 147, 160, 178, 191, 201, 255, 260, 298, 315, 352, 374, 412, 431, 468, 521, 605, 652, 685, 723, 731, 769, 788, 802, 811, 842, 844, 851, 889, 914, 946, 958, 966, 972, 980, 994, 1008, 1039, 1064, 1131, 1183, 1205, 1244, 1256, 1260, 1304, 1315, 1322, 1331, 1338, 1352, 1368, 1418, 1441, 1464, 1472, 1473, 1484, 1485, 1496, 1502, 1555, 1614, 1664, 1691, 3005, 3037, 3037, 3039, 3056, 3103, 3126, 3126, 3127, 3132, 3134, 3166, 3167, 3184, 3187, 3191, 3199
Zero-point energy: 163.1 kcal/mol
Entropy at 298.15 K (vibrations below 60 cm^-1 counted as 60): 534.9 J/(mol K)
Rotational constants (GHz): 2.414, 0.178, 0.173